**Torsional profiles (computed, isolated molecules, the rest relaxed at each angle, atoms numbered as in the SMILES, hydrogens last, ±0.4 kJ/mol)**

O=[N+]([O-])c1ccc(C2=CCC2)cc1:

C6-C7-C8-C9 angle (degrees): relative energy (kJ/mol)
0: 0
60: 12
120: 12
180: 0
240: 12
300: 12

O=C1OCC[C@@H]1c1ccc([N+](=O)[O-])cc1:

C9-C10-N11-O12 angle (degrees): relative energy (kJ/mol)
0: 0
60: 15
120: 15
180: 0
240: 15
300: 15

Cl/C=C/c1cccc(-c2cccs2)c1:

C7-C8-C9-C10 angle (degrees): relative energy (kJ/mol)
0: 1
60: 5
120: 5
180: 2
240: 5
300: 5